Calculated conformers (isolated molecules, atoms numbered as in the SMILES, hydrogens last, ±0.4 kJ/mol)

**COc1ccc([C@@H]2NC(=O)[C@@H]2Br)cc1**

conformer: shape | ΔE (kJ/mol)
1: C1-O2-C3-C4 -179°; C5-C6-C7-N8 -157° | 0.00
2: C1-O2-C3-C4 -1°; C5-C6-C7-N8 -152° | 0.29
3: C1-O2-C3-C4 178°; C5-C6-C7-N8 24° | 0.38

**COc1ccc([C@@H]2NC(=O)[C@H]2C(C)(C)C)cc1**

1: C1-O2-C3-C4 -1°; C5-C6-C7-N8 -144°; C9-C11-C12-C13 45° | 0.00
2: C1-O2-C3-C4 0°; C5-C6-C7-N8 34°; C9-C11-C12-C13 45° | 0.21

**COc1ccc([C@@H]2NC(=O)[C@H]2C2CCC2)cc1**

1: C1-O2-C3-C4 -1°; C5-C6-C7-N8 -143°; C9-C11-C12-C13 -63° | 0.00
2: C1-O2-C3-C4 -180°; C5-C6-C7-N8 39°; C9-C11-C12-C13 52° | 2.81
3: C1-O2-C3-C4 0°; C5-C6-C7-N8 36°; C9-C11-C12-C13 159° | 2.98
4: C1-O2-C3-C4 1°; C5-C6-C7-N8 -144°; C9-C11-C12-C13 -179° | 3.95
5: C1-O2-C3-C4 -179°; C5-C6-C7-N8 -146°; C9-C11-C12-C13 -62° | 3.99